Heats of reaction, calculated (isolated molecules, 298.15 K, from a machine-learned potential, ±0.7 kcal/mol)

reaction: type | heat of reaction (kcal/mol) | ΔG (kcal/mol) | log10 K
COc1cccc(C(=O)NCC(C)C)c1 + chlorine, ClCl -> COc1cccc(C(=O)NCC(C)CCl)c1 + hydrogen chloride, Cl: chlorination of a saturated carbon | -29.4 | -28.2 | 20.6
COc1cccc(C(=O)NCC(C)C)c1 + chlorine, ClCl -> COc1cccc(C(=O)NCC(C)(C)Cl)c1 + hydrogen chloride, Cl: chlorination of a saturated carbon | -34.9 | -33.6 | 24.6
COc1cccc(C(=O)NCC(C)C)c1 + methane, C -> isobutane, CC(C)C + CNC(=O)c1cccc(OC)c1: exchange of groups with methane | 5.0 | 2.7 | -1.9
COc1cccc(C(=O)NCC(C)C)c1 + methane, C -> propane, CCC + CCNC(=O)c1cccc(OC)c1: exchange of groups with methane | 4.9 | 2.7 | -2.0
CC(C)C(=O)C=CC(N)O + chlorine, ClCl -> CC(C)C(=O)C=CC(N)(O)Cl + hydrogen chloride, Cl: chlorination of a saturated carbon | -32.7 | -32.5 | 23.8
CC(C)C(=O)C=CC(N)O + hydrogen bromide, Br -> CC(C)C(=O)C(Br)CC(N)O: addition of hydrogen bromide to the C=C bond | -16.2 | -6.0 | 4.4
CC(C)C(=O)C=CC(N)O + methane, C -> CC(C)C=O + CC=CC(N)O: exchange of groups with methane | 10.4 | 7.1 | -5.2
CC(C)C(=O)C=CC(N)O + bromine, BrBr -> CC(C)C(=O)C(Br)C(Br)C(N)O: addition of bromine to the C=C bond | -25.9 | -13.9 | 10.2
CC#CCC(C)C + methane, C -> CC#CC + isobutane, CC(C)C: exchange of groups with methane | 2.6 | 2.3 | -1.7
CC#CCC(C)C + methane, C -> C#CCC(C)C + ethane, CC: exchange of groups with methane | 6.6 | 6.9 | -5.0
CC#CCC(C)C + chlorine, ClCl -> CC#CC(Cl)C(C)C + hydrogen chloride, Cl: chlorination of a saturated carbon | -28.1 | -27.5 | 20.1
CC#CCC(C)C + chlorine, ClCl -> CC(C)CC#CCCl + hydrogen chloride, Cl: chlorination of a saturated carbon | -24.6 | -23.6 | 17.3
COC1CC(C2CC2)C(=O)O1 + chlorine, ClCl -> COC1CC(Cl)(C2CC2)C(=O)O1 + hydrogen chloride, Cl: chlorination of a saturated carbon | -27.5 | -26.4 | 19.3
COC1CC(C2CC2)C(=O)O1 + chlorine, ClCl -> O=C1OC(OCCl)CC1C1CC1 + hydrogen chloride, Cl: chlorination of a saturated carbon | -30.7 | -29.5 | 21.6
COC1CC(C2CC2)C(=O)O1 + hydrogen, [H][H] -> COC1CC(C(C)C)C(=O)O1: opening of the three-membered ring with hydrogen | -38.2 | -30.0 | 22.0
COC1CC(C2CC2)C(=O)O1 + hydrogen, [H][H] -> CCCC1CC(OC)OC1=O: opening of the three-membered ring with hydrogen | -36.5 | -28.6 | 20.9